Calculated bond dissociation enthalpy by substituent (isolated molecules, 298.15 K, ±0.02 eV)

substituent: molecule | product | bond dissociation enthalpy (eV)
tert-butyl: CC(C)(C)c1cncc(F)c1 | CC(C)(C)c1cn[c]c(F)c1 + [H] | 4.686
cyclopropyl: Fc1cncc(C2CC2)c1 | Fc1[c]ncc(C2CC2)c1 + [H] | 4.702
vinyl: C=Cc1cncc(F)c1 | C=Cc1cn[c]c(F)c1 + [H] | 4.702
trifluoromethyl: Fc1cncc(C(F)(F)F)c1 | Fc1[c]ncc(C(F)(F)F)c1 + [H] | 4.710
carbamoyl: NC(=O)c1cncc(F)c1 | NC(=O)c1cn[c]c(F)c1 + [H] | 4.711
methoxy: COc1cncc(F)c1 | COc1cn[c]c(F)c1 + [H] | 4.722
bromo: Fc1cncc(Br)c1 | Fc1[c]ncc(Br)c1 + [H] | 4.725
acetoxy: CC(=O)Oc1cncc(F)c1 | CC(=O)Oc1cn[c]c(F)c1 + [H] | 4.725
mercapto: Fc1cncc(S)c1 | Fc1[c]ncc(S)c1 + [H] | 4.726
chloro: Fc1cncc(Cl)c1 | Fc1[c]ncc(Cl)c1 + [H] | 4.728
nitro: O=[N+]([O-])c1cncc(F)c1 | O=[N+]([O-])c1cn[c]c(F)c1 + [H] | 4.735
fluoro: Fc1cncc(F)c1 | Fc1[c]ncc(F)c1 + [H] | 4.739

vinyl: C=CCC(=O)Nc1cccc(CC)c1 | [CH2]C=C + CCc1cccc(N[C]=O)c1 | 3.175
ethynyl: C#CCC(=O)Nc1cccc(CC)c1 | C#C[CH2] + CCc1cccc(N[C]=O)c1 | 3.337
cyano: CCc1cccc(NC(=O)CC#N)c1 | CCc1cccc(N[C]=O)c1 + [CH2]C#N | 3.452
formyl: CCc1cccc(NC(=O)CC=O)c1 | CCc1cccc(N[C]=O)c1 + [CH2]C=O | 3.502
mercapto: CCc1cccc(NC(=O)CS)c1 | CCc1cccc(N[C]=O)c1 + [CH2]S | 3.540
acetyl: CCc1cccc(NC(=O)CC(C)=O)c1 | CCc1cccc(N[C]=O)c1 + [CH2]C(C)=O | 3.595
methoxycarbonyl: CCc1cccc(NC(=O)CC(=O)OC)c1 | CCc1cccc(N[C]=O)c1 + [CH2]C(=O)OC | 3.666
bromo: CCc1cccc(NC(=O)CBr)c1 | CCc1cccc(N[C]=O)c1 + [CH2]Br | 3.735
ethyl: CCCC(=O)Nc1cccc(CC)c1 | [CH2]CC + CCc1cccc(N[C]=O)c1 | 3.793
tert-butyl: CCc1cccc(NC(=O)CC(C)(C)C)c1 | CCc1cccc(N[C]=O)c1 + [CH2]C(C)(C)C | 3.798
isopropyl: CCc1cccc(NC(=O)CC(C)C)c1 | CCc1cccc(N[C]=O)c1 + [CH2]C(C)C | 3.812
aminomethyl: CCc1cccc(NC(=O)CCN)c1 | CCc1cccc(N[C]=O)c1 + [CH2]CN | 3.932

dimethylamino: CN(C)c1ccc(Cl)s1 | CN(C)c1c[c]c(Cl)s1 + [H] | 5.050
methoxy: COc1ccc(Cl)s1 | COc1c[c]c(Cl)s1 + [H] | 5.056
amino: Nc1ccc(Cl)s1 | Nc1c[c]c(Cl)s1 + [H] | 5.058
hydroxy: Oc1ccc(Cl)s1 | Oc1c[c]c(Cl)s1 + [H] | 5.064
tert-butyl: CC(C)(C)c1ccc(Cl)s1 | CC(C)(C)c1c[c]c(Cl)s1 + [H] | 5.065
cyclopropyl: Clc1ccc(C2CC2)s1 | Clc1[c]cc(C2CC2)s1 + [H] | 5.067
isopropyl: CC(C)c1ccc(Cl)s1 | CC(C)c1c[c]c(Cl)s1 + [H] | 5.068
carbamoyl: NC(=O)c1ccc(Cl)s1 | NC(=O)c1c[c]c(Cl)s1 + [H] | 5.079
formyl: O=Cc1ccc(Cl)s1 | O=Cc1c[c]c(Cl)s1 + [H] | 5.092
carboxy: O=C(O)c1ccc(Cl)s1 | O=C(O)c1c[c]c(Cl)s1 + [H] | 5.094
nitro: O=[N+]([O-])c1ccc(Cl)s1 | O=[N+]([O-])c1c[c]c(Cl)s1 + [H] | 5.105
trifluoromethyl: FC(F)(F)c1ccc(Cl)s1 | FC(F)(F)c1c[c]c(Cl)s1 + [H] | 5.110